Vibrations, calculated (gas phase, harmonic):

O=C(OCBr)c1ccccc1, C8H7BrO2:

Harmonic vibrations (cm^-1): 35, 42, 75, 152, 179, 284, 351, 397, 410, 447, 497, 624, 648, 683, 698, 722, 800, 817, 867, 960, 971, 1001, 1016, 1017, 1026, 1052, 1099, 1123, 1176, 1196, 1284, 1290, 1335, 1345, 1352, 1477, 1486, 1531, 1633, 1652, 1798, 3132, 3187, 3198, 3207, 3215, 3221, 3224
Zero-point energy: 352.5 kJ/mol
Entropy at 298.15 K (vibrations below 60 cm^-1 counted as 60): 421.9 J/(mol K)
Rotational constants (GHz): 2.353, 0.326, 0.310

O=C(OCC(F)(F)F)c1cccc(Br)c1, C9H6BrF3O2:

Harmonic vibrations (cm^-1): 19, 42, 47, 57, 121, 138, 175, 213, 234, 261, 305, 330, 363, 421, 430, 494, 512, 541, 582, 649, 665, 685, 745, 758, 824, 847, 922, 923, 949, 982, 1006, 1015, 1056, 1095, 1116, 1163, 1184, 1205, 1212, 1282, 1306, 1320, 1334, 1341, 1448, 1459, 1500, 1512, 1619, 1642, 1788, 3090, 3150, 3198, 3214, 3220, 3228
Zero-point energy: 364.5 kJ/mol
Entropy at 298.15 K (vibrations below 60 cm^-1 counted as 60): 499.5 J/(mol K)
Rotational constants (GHz): 0.688, 0.203, 0.162